Electron affinities of radicals, calculated (isolated molecules, 298.15 K, ±1.9 kJ/mol)

radical	anion	electron affinity (kJ/mol)
C=CCC(Cl)CC[O]	C=CCC(Cl)CC[O-]	224.2